One bond to hydrogen stretched or pressed, calculated positions (bohr) and forces (hartree/bohr, ±0.00018). Atoms in the order of the SMILES, hydrogens last

molecule	bond	relaxed length (bohr)	length (bohr)	force on H, away from its neighbour (hartree/bohr)	energy above the relaxed shape (hartree)
COO[C@@H]1C[C@@H](O)CO1	C4–H13	2.053	2.465	-0.0773	0.0196
CO[C@@H](O)[C@H](O)CO	C5–H14	2.069	1.903	0.0702	0.0053
CC(=N)OCN	C1–H7	2.057	1.892	0.0730	0.0055
C=C/C=C\[C@@H]1C[C@H]1Br	C1–H10	2.045	2.658	-0.0921	0.0381
COC/C=C/[C@@H](C=O)CC(=O)O	C5–H19	2.055	2.259	-0.0521	0.0059
O=C1OC[C@@H](c2cccs2)[C@H]1S	C4–H13	2.052	2.465	-0.0785	0.0200

**COO[C@@H]1C[C@@H](O)CO1**

atom x y z Fx Fy Fz
C1 -0.694 2.960 -4.774 -0.0001 0.0000 -0.0002
O2 1.369 1.303 -4.384 -0.0010 0.0000 -0.0006
O3 0.407 -0.755 -2.847 0.0063 0.0018 0.0040
C4 1.586 -0.538 -0.473 0.0643 0.0102 -0.0101
C5 0.798 -2.902 1.002 0.0023 -0.0005 0.0000
C6 -0.639 -1.844 3.280 0.0001 0.0005 0.0004
O7 0.929 -1.562 5.431 0.0000 -0.0001 -0.0002
C8 -1.483 0.703 2.268 -0.0005 -0.0011 -0.0002
O9 0.690 1.558 0.908 0.0044 -0.0010 -0.0033
H10 -2.251 1.977 -5.695 0.0001 0.0002 -0.0001
H11 -1.313 3.791 -2.996 0.0000 0.0001 0.0000
H12 0.044 4.420 -6.021 -0.0001 -0.0002 0.0002
H13 4.005 -0.204 -0.808 -0.0759 -0.0102 0.0104
H14 -0.423 -4.060 -0.182 0.0000 0.0001 -0.0004
H15 2.406 -4.030 1.597 -0.0002 0.0001 -0.0001
H16 -2.202 -3.041 3.863 0.0000 -0.0002 0.0000
H17 2.177 -0.303 5.032 0.0000 0.0000 0.0000
H18 -1.897 2.068 3.741 0.0003 0.0002 0.0002
H19 -3.103 0.509 0.999 0.0001 0.0000 0.0001

**CO[C@@H](O)[C@H](O)CO**

atom x y z Fx Fy Fz
C1 1.784 4.570 1.595 0.0005 0.0002 -0.0001
O2 1.072 2.011 1.940 -0.0004 -0.0006 0.0002
C3 -0.412 1.074 -0.051 0.0011 0.0002 -0.0022
O4 0.865 1.239 -2.354 -0.0001 0.0003 0.0003
C5 -1.123 -1.607 0.749 0.0458 -0.0040 -0.0469
O6 1.002 -2.911 1.724 0.0019 -0.0014 0.0004
C7 -2.099 -3.210 -1.419 0.0015 0.0000 -0.0014
O8 -0.100 -3.807 -3.113 -0.0001 -0.0003 -0.0001
H9 2.966 4.782 -0.075 -0.0002 0.0000 0.0001
H10 0.110 5.764 1.404 -0.0002 0.0001 0.0000
H11 2.829 5.125 3.270 0.0000 0.0000 0.0000
H12 -2.126 2.233 -0.199 -0.0001 0.0001 0.0001
H13 1.097 -0.451 -3.012 0.0000 0.0000 0.0000
H14 -2.474 -1.457 2.081 -0.0494 0.0051 0.0496
H15 2.005 -1.668 2.597 0.0002 -0.0001 0.0000
H16 -2.940 -4.937 -0.671 -0.0002 0.0000 0.0003
H17 -3.522 -2.191 -2.498 -0.0003 0.0001 -0.0002
H18 1.191 -4.574 -2.083 -0.0001 0.0001 0.0000

**CC(=N)OCN**

atom x y z Fx Fy Fz
C1 2.478 3.139 -0.320 0.0118 -0.0425 -0.0528
C2 0.369 1.261 -0.484 0.0004 -0.0012 -0.0010
N3 -1.128 0.878 -2.326 -0.0007 -0.0004 0.0002
O4 0.198 -0.089 1.660 0.0001 0.0005 -0.0002
C5 -1.846 -1.922 1.755 -0.0001 0.0000 -0.0006
N6 -1.509 -4.102 0.231 -0.0003 0.0004 0.0004
H7 2.182 4.310 1.136 -0.0116 0.0452 0.0562
H8 4.254 2.158 0.026 -0.0002 -0.0008 -0.0013
H9 2.627 4.226 -2.054 0.0002 -0.0010 -0.0008
H10 -0.729 2.093 -3.750 0.0002 0.0001 -0.0002
H11 -1.914 -2.441 3.737 0.0000 -0.0001 0.0003
H12 -3.568 -0.956 1.194 0.0000 -0.0002 0.0001
H13 -1.471 -3.615 -1.613 0.0001 0.0000 -0.0001
H14 0.086 -5.043 0.684 0.0002 -0.0001 -0.0001

**C=C/C=C\[C@@H]1C[C@H]1Br**

atom x y z Fx Fy Fz
C1 3.346 -2.636 -4.070 0.0247 0.0434 -0.0602
C2 1.699 -1.656 -2.418 0.0029 0.0066 -0.0077
C3 0.714 0.900 -2.626 -0.0012 0.0002 0.0014
C4 -0.962 1.923 -1.019 -0.0001 -0.0004 0.0001
C5 -2.053 0.556 1.182 -0.0001 0.0002 -0.0003
C6 -2.511 1.929 3.640 0.0003 0.0000 0.0001
C7 -0.422 0.045 3.438 0.0001 -0.0003 0.0002
Br8 -0.709 -3.121 5.148 -0.0001 0.0002 -0.0002
H9 4.042 -4.544 -3.873 0.0031 0.0012 -0.0048
H10 4.227 -1.214 -6.136 -0.0306 -0.0491 0.0717
H11 1.051 -2.795 -0.846 0.0007 -0.0017 0.0001
H12 1.392 2.023 -4.197 0.0005 -0.0005 -0.0003
H13 -1.594 3.844 -1.335 -0.0001 0.0000 0.0000
H14 -3.408 -0.916 0.753 0.0000 0.0000 0.0000
H15 -4.154 1.403 4.725 0.0000 0.0000 0.0001
H16 -1.968 3.895 3.750 -0.0001 0.0000 0.0000
H17 1.510 0.692 3.406 0.0000 0.0000 0.0000

**COC/C=C/[C@@H](C=O)CC(=O)O**

atom x y z Fx Fy Fz
C1 -5.559 -3.087 2.471 -0.0004 0.0003 -0.0002
O2 -5.635 -0.856 3.930 0.0003 -0.0002 -0.0003
C3 -3.192 0.081 4.477 -0.0007 0.0002 0.0002
C4 -1.912 1.163 2.197 0.0017 -0.0029 0.0020
C5 0.313 0.359 1.329 0.0220 -0.0350 0.0225
C6 1.658 1.461 -0.914 0.0016 -0.0015 0.0003
C7 3.961 2.868 0.061 0.0009 -0.0004 0.0001
O8 6.102 2.138 -0.210 -0.0010 0.0004 0.0000
C9 2.427 -0.557 -2.805 -0.0002 -0.0001 0.0001
C10 3.567 0.583 -5.145 -0.0001 -0.0006 0.0003
O11 3.452 2.777 -5.729 0.0001 0.0006 -0.0002
O12 4.708 -1.173 -6.586 0.0001 0.0001 -0.0001
H13 -7.501 -3.699 2.212 0.0002 0.0000 0.0000
H14 -4.694 -2.768 0.623 -0.0001 0.0001 0.0002
H15 -4.500 -4.571 3.448 0.0001 -0.0001 0.0001
H16 -2.015 -1.409 5.307 0.0001 0.0000 -0.0002
H17 -3.474 1.547 5.895 0.0000 0.0002 0.0001
H18 -2.909 2.666 1.223 0.0002 0.0003 -0.0005
H19 1.381 -1.314 2.407 -0.0247 0.0386 -0.0248
H20 0.435 2.859 -1.814 -0.0002 -0.0002 0.0002
H21 3.540 4.606 1.132 0.0001 0.0002 0.0001
H22 3.789 -1.864 -1.984 -0.0001 0.0002 0.0000
H23 0.785 -1.663 -3.384 0.0002 0.0001 0.0001
H24 5.363 -0.295 -8.045 -0.0001 -0.0001 0.0001

**O=C1OC[C@@H](c2cccs2)[C@H]1S**

atom x y z Fx Fy Fz
O1 -4.492 5.942 0.622 0.0003 -0.0002 0.0002
C2 -2.749 4.509 0.714 -0.0006 -0.0003 -0.0013
O3 -0.751 4.846 2.275 0.0043 -0.0014 0.0015
C4 0.973 2.764 2.062 0.0624 0.0272 0.0051
C5 0.459 1.632 -0.543 0.0031 0.0015 0.0002
C6 1.352 -1.023 -0.883 -0.0001 -0.0004 -0.0001
C7 1.698 -2.883 0.883 -0.0002 0.0004 0.0003
C8 2.464 -5.221 -0.199 0.0003 -0.0001 0.0006
C9 2.684 -5.096 -2.763 -0.0002 0.0001 -0.0006
S10 1.966 -2.145 -3.872 0.0002 0.0001 0.0001
C11 -2.389 2.096 -0.798 -0.0007 0.0003 0.0002
S12 -4.190 -0.418 0.713 0.0001 0.0001 0.0002
H13 3.263 3.643 2.303 -0.0727 -0.0287 -0.0071
H14 0.567 1.428 3.573 0.0038 0.0019 0.0008
H15 1.372 2.842 -1.945 -0.0001 -0.0002 0.0000
H16 1.402 -2.610 2.882 0.0000 -0.0001 -0.0002
H17 2.840 -6.908 0.881 -0.0001 0.0000 0.0000
H18 3.231 -6.569 -4.054 0.0001 0.0000 0.0000
H19 -3.017 2.347 -2.735 0.0002 -0.0001 0.0001
H20 -6.297 0.967 0.930 0.0000 -0.0001 -0.0001